Geometry and vibrations, computed (gas phase, Å, at the energy minimum)

FC(F)(F)O/C=C/Cc1ccncc1, C9H8F3NO

22
C9H8F3NO
C 0.700 -1.037 -0.704
C -1.265 -2.210 -1.425
H 2.673 -0.279 -0.432
H -2.064 -2.360 -2.139
H 1.911 0.226 -1.923
C 0.190 1.547 0.427
C -1.249 2.917 1.608
C 1.724 0.051 -0.861
F -2.280 2.697 0.789
C -0.321 -1.212 -1.634
H -0.383 -0.582 -2.511
C 0.710 -1.887 0.397
O -0.065 2.794 0.982
C 1.331 1.352 -0.219
F -1.336 4.146 2.076
C -0.280 -2.854 0.518
H 2.028 2.177 -0.292
N -1.262 -3.028 -0.370
F -1.374 2.063 2.625
H -0.579 0.802 0.565
H 1.478 -1.799 1.154
H -0.286 -3.523 1.369

Harmonic vibrations (cm^-1): 8, 30, 44, 58, 127, 133, 230, 248, 329, 334, 384, 402, 444, 490, 507, 604, 625, 678, 678, 699, 763, 789, 804, 857, 887, 913, 934, 966, 981, 1004, 1008, 1023, 1091, 1105, 1164, 1195, 1209, 1237, 1246, 1254, 1278, 1313, 1324, 1355, 1370, 1387, 1446, 1492, 1533, 1612, 1650, 1742, 3034, 3072, 3172, 3173, 3179, 3190, 3192, 3221
Zero-point energy: 4.353 eV
Entropy at 298.15 K (vibrations below 60 cm^-1 counted as 60): 468.8 J/(mol K)
Rotational constants (GHz): 1.256, 0.344, 0.312

FC(F)/C=C\Cc1ccco1, C8H8F2O

19
C8H8F2O
H 1.344 -0.796 -0.671
H 1.944 3.782 0.668
H -1.801 -2.694 0.286
H -0.047 -1.552 -1.998
H -0.431 -1.425 1.770
C -0.130 2.960 0.582
O 1.731 1.728 0.525
C -0.821 -2.191 -1.582
C -0.971 -2.119 -0.106
C 0.668 0.879 0.451
F -2.000 -1.850 -2.174
H -1.484 1.158 0.436
C 0.989 -0.572 0.335
F -0.557 -3.472 -1.963
C -0.494 1.576 0.483
C -0.191 -1.415 0.713
H -0.787 3.809 0.631
H 1.817 -0.795 1.010
C 1.222 2.990 0.603

Harmonic vibrations (cm^-1): 11, 30, 41, 122, 182, 245, 289, 364, 445, 507, 530, 610, 619, 641, 702, 749, 806, 822, 880, 898, 951, 957, 989, 1010, 1030, 1087, 1103, 1120, 1150, 1164, 1217, 1237, 1258, 1275, 1340, 1372, 1377, 1428, 1470, 1499, 1551, 1640, 1729, 3050, 3087, 3130, 3164, 3190, 3260, 3271, 3294
Zero-point energy: 3.961 eV
Entropy at 298.15 K (vibrations below 60 cm^-1 counted as 60): 420.3 J/(mol K)
Rotational constants (GHz): 2.659, 0.483, 0.453

FC(F)C/C=C/C1CCC1, C8H12F2

22
C8H12F2
H 1.143 -0.702 0.401
C 0.387 -0.095 -0.094
H -0.062 1.773 -0.921
C 1.865 2.971 0.804
H -3.058 -2.323 -0.569
F 3.080 3.538 1.030
H 2.461 2.200 -1.057
C 0.685 1.162 -0.427
C -0.937 -2.130 -1.063
H -1.602 -0.067 -0.842
H -1.105 -2.135 -2.137
H 1.435 2.700 1.768
C -0.918 -0.756 -0.344
H 2.695 1.094 0.302
C -2.090 -2.556 -0.129
C -1.637 -1.447 0.843
H -2.393 -0.876 1.377
H -0.906 -1.827 1.557
H -0.026 -2.687 -0.841
F 1.076 3.934 0.254
C 2.005 1.810 -0.145
H -2.100 -3.580 0.235

Harmonic vibrations (cm^-1): 34, 62, 75, 108, 132, 238, 252, 297, 395, 438, 490, 515, 582, 646, 781, 795, 833, 889, 914, 939, 952, 992, 1001, 1028, 1042, 1088, 1104, 1134, 1157, 1193, 1205, 1228, 1257, 1258, 1261, 1269, 1284, 1298, 1324, 1332, 1393, 1410, 1434, 1476, 1482, 1492, 1517, 1721, 3051, 3054, 3055, 3063, 3069, 3095, 3113, 3114, 3117, 3120, 3134, 3157
Zero-point energy: 5.077 eV
Entropy at 298.15 K (vibrations below 60 cm^-1 counted as 60): 425.0 J/(mol K)
Rotational constants (GHz): 4.234, 0.414, 0.407